Tautomers (computed, isolated molecules, 298.15 K, from a machine-learned potential, ±0.4 kcal/mol):

tautomer A	tautomer B	ΔH (A to B) (kcal/mol)	ΔG (A to B) (kcal/mol)
NC(O)=COC(=S)CBr	NC(=O)COC(=S)CBr	-24.4	-24.0
NC(O)=COC(S)=CBr	NC(=O)COC(=S)CBr	-38.2	-37.9
N=C(O)COC(=S)CBr	NC(=O)COC(=S)CBr	-12.5	-12.7
N=C(O)COC(S)=CBr	NC(=O)COC(=S)CBr	-26.9	-26.6